Electron affinities of radicals (calculated, isolated molecules, 298.15 K, ±0.5 kcal/mol)

| radical | anion | electron affinity (kcal/mol) |
| --- | --- | --- |
| [CH2]C(=O)NC1CCC(C)CC1S | [CH2-]C(=O)NC1CCC(C)CC1S | 40.2 |
| CC(=O)[N]C1CCC(C)CC1S | CC(=O)[N-]C1CCC(C)CC1S | 69.2 |
| CC(=O)NC1CCC(C)CC1[S] | CC(=O)NC1CCC(C)CC1[S-] | 61.6 |
| O=C[C]1C=CC=C1 | O=C[c-]1cccc1 | 61.4 |
| CN(C)CO[CH]S(C)(=O)=O | CN(C)CO[CH-]S(C)(=O)=O | 42.9 |
| [CH2]S(=O)(=O)COCN(C)C | [CH2-]S(=O)(=O)COCN(C)C | 54.9 |
| CN=CC[O] | CN=CC[O-] | 47.3 |
| CSC1COC(C[NH])C1 | CSC1COC(C[NH-])C1 | 25.1 |